# Tautomeric equilibria (calculated, gas phase, 298.15 K, ±1.2 to 3 kJ/mol)

{"tautomer_a": "C=CC(CN(C)C)C(O)=NCBr", "tautomer_b": "C=CC(CN(C)C)C(=O)NCBr", "delta_h_a_to_b_kj_per_mol": -65, "delta_g_a_to_b_kj_per_mol": -64, "b_at_equilibrium": ">99"}
{"tautomer_a": "C=CC(CN(C)C)=C(O)NCBr", "tautomer_b": "C=CC(CN(C)C)C(=O)NCBr", "delta_h_a_to_b_kj_per_mol": -51, "delta_g_a_to_b_kj_per_mol": -55, "b_at_equilibrium": ">99"}
{"tautomer_a": "COC(O)=CC#CC(F)F", "tautomer_b": "COC(=O)CC#CC(F)F", "delta_h_a_to_b_kj_per_mol": -69, "delta_g_a_to_b_kj_per_mol": -71, "b_at_equilibrium": ">99"}
{"tautomer_a": "C#CCc1nc(O)[nH]c1O", "tautomer_b": "C#CCC1NC(=O)NC1=O", "delta_h_a_to_b_kj_per_mol": -120, "delta_g_a_to_b_kj_per_mol": -122, "b_at_equilibrium": ">99"}
{"tautomer_a": "C#CCc1[nH]c(O)nc1O", "tautomer_b": "C#CCC1NC(=O)NC1=O", "delta_h_a_to_b_kj_per_mol": -115, "delta_g_a_to_b_kj_per_mol": -114, "b_at_equilibrium": ">99"}
{"tautomer_a": "C#CCC1N=C(O)NC1=O", "tautomer_b": "C#CCC1NC(=O)NC1=O", "delta_h_a_to_b_kj_per_mol": -66, "delta_g_a_to_b_kj_per_mol": -68, "b_at_equilibrium": ">99"}
{"tautomer_a": "C#CCC1NC(=O)N=C1O", "tautomer_b": "C#CCC1NC(=O)NC1=O", "delta_h_a_to_b_kj_per_mol": -68, "delta_g_a_to_b_kj_per_mol": -69, "b_at_equilibrium": ">99"}
{"tautomer_a": "OC=C1CNC1", "tautomer_b": "O=CC1CNC1", "delta_h_a_to_b_kj_per_mol": -45, "delta_g_a_to_b_kj_per_mol": -45, "b_at_equilibrium": ">99"}
{"tautomer_a": "O=CNOC(O)=CCF", "tautomer_b": "O=C(CCF)ON=CO", "delta_h_a_to_b_kj_per_mol": -84, "delta_g_a_to_b_kj_per_mol": -85, "b_at_equilibrium": ">99"}
{"tautomer_a": "O=CNOC(=O)CCF", "tautomer_b": "O=C(CCF)ON=CO", "delta_h_a_to_b_kj_per_mol": 11, "delta_g_a_to_b_kj_per_mol": 11, "b_at_equilibrium": 1}
{"tautomer_a": "OC=NOC(O)=CCF", "tautomer_b": "O=C(CCF)ON=CO", "delta_h_a_to_b_kj_per_mol": -87, "delta_g_a_to_b_kj_per_mol": -86, "b_at_equilibrium": ">99"}
{"tautomer_a": "N=C(c1ccccc1)C(O)NCO", "tautomer_b": "NC(C(=O)NCO)c1ccccc1", "delta_h_a_to_b_kj_per_mol": -87, "delta_g_a_to_b_kj_per_mol": -89, "b_at_equilibrium": ">99"}
{"tautomer_a": "NC(C(O)=NCO)c1ccccc1", "tautomer_b": "NC(C(=O)NCO)c1ccccc1", "delta_h_a_to_b_kj_per_mol": -65, "delta_g_a_to_b_kj_per_mol": -66, "b_at_equilibrium": ">99"}
{"tautomer_a": "NC(=C(O)NCO)c1ccccc1", "tautomer_b": "NC(C(=O)NCO)c1ccccc1", "delta_h_a_to_b_kj_per_mol": -86, "delta_g_a_to_b_kj_per_mol": -86, "b_at_equilibrium": ">99"}
{"tautomer_a": "N=C(O)c1ccncc1C=O", "tautomer_b": "NC(=O)c1ccncc1C=O", "delta_h_a_to_b_kj_per_mol": -48, "delta_g_a_to_b_kj_per_mol": -50, "b_at_equilibrium": ">99"}
{"tautomer_a": "C=CC(=N)C(O)NC=C(O)O", "tautomer_b": "C=CC(N)C(=O)NCC(=O)O", "delta_h_a_to_b_kj_per_mol": -181, "delta_g_a_to_b_kj_per_mol": -178, "b_at_equilibrium": ">99"}
{"tautomer_a": "C=CC(N)=C(O)NC=C(O)O", "tautomer_b": "C=CC(N)C(=O)NCC(=O)O", "delta_h_a_to_b_kj_per_mol": -169, "delta_g_a_to_b_kj_per_mol": -169, "b_at_equilibrium": ">99"}
{"tautomer_a": "C=CC(N)C(O)=NC=C(O)O", "tautomer_b": "C=CC(N)C(=O)NCC(=O)O", "delta_h_a_to_b_kj_per_mol": -129, "delta_g_a_to_b_kj_per_mol": -127, "b_at_equilibrium": ">99"}
{"tautomer_a": "C=CC(N)=C(O)NCC(=O)O", "tautomer_b": "C=CC(N)C(=O)NCC(=O)O", "delta_h_a_to_b_kj_per_mol": -74, "delta_g_a_to_b_kj_per_mol": -72, "b_at_equilibrium": ">99"}
{"tautomer_a": "O=C(O)C(N=C(O)O)c1ccco1", "tautomer_b": "O=C(O)NC(C(=O)O)c1ccco1", "delta_h_a_to_b_kj_per_mol": -75, "delta_g_a_to_b_kj_per_mol": -79, "b_at_equilibrium": ">99"}
{"tautomer_a": "OC(O)=NC(=C(O)O)c1ccco1", "tautomer_b": "O=C(O)NC(C(=O)O)c1ccco1", "delta_h_a_to_b_kj_per_mol": -144, "delta_g_a_to_b_kj_per_mol": -149, "b_at_equilibrium": ">99"}
{"tautomer_a": "O=C(O)NC(=C(O)O)c1ccco1", "tautomer_b": "O=C(O)NC(C(=O)O)c1ccco1", "delta_h_a_to_b_kj_per_mol": -59, "delta_g_a_to_b_kj_per_mol": -65, "b_at_equilibrium": ">99"}
{"tautomer_a": "CCc1cccc2c1N=C(O)C2", "tautomer_b": "CCc1cccc2cc(O)[nH]c12", "delta_h_a_to_b_kj_per_mol": 10, "delta_g_a_to_b_kj_per_mol": 8, "b_at_equilibrium": 4}
{"tautomer_a": "CCc1cccc2c1NC(=O)C2", "tautomer_b": "CCc1cccc2cc(O)[nH]c12", "delta_h_a_to_b_kj_per_mol": 56, "delta_g_a_to_b_kj_per_mol": 55, "b_at_equilibrium": "<1"}
{"tautomer_a": "C=C(O)NCC(CC)CCC", "tautomer_b": "CCCC(CC)CNC(C)=O", "delta_h_a_to_b_kj_per_mol": -104, "delta_g_a_to_b_kj_per_mol": -108, "b_at_equilibrium": ">99"}
{"tautomer_a": "CCCC(CC)CN=C(C)O", "tautomer_b": "CCCC(CC)CNC(C)=O", "delta_h_a_to_b_kj_per_mol": -58, "delta_g_a_to_b_kj_per_mol": -58, "b_at_equilibrium": ">99"}
{"tautomer_a": "C=C(O)c1cccc2ccc(C=O)cc12", "tautomer_b": "CC(=O)c1cccc2ccc(C=O)cc12", "delta_h_a_to_b_kj_per_mol": -47, "delta_g_a_to_b_kj_per_mol": -48, "b_at_equilibrium": ">99"}